Calculated reaction enthalpies from bond strengths (gas phase, 298.15 K, bond dissociation enthalpies in kJ/mol, machine-learned potential, ±2 kJ/mol):

COC(=O)C1CCCCO1 + [H][H] (hydrogen) -> COC=O (methyl formate) + C1CCOCC1
Broken: C-C in COC(=O)C1CCCCO1 366, H-H in [H][H] (hydrogen) 435
Formed: C-H in COC=O (methyl formate) 416, C-H in C1CCOCC1 402
ΔH = 801 - 818 = -17 kJ/mol

COC(=O)N1CCOC(C=O)C1 + O (water) -> O=CC1CN(C(=O)O)CCO1 + CO (methanol)
Broken: C-O in COC(=O)N1CCOC(C=O)C1 413, O-H in O (water) 496
Formed: C-O in O=CC1CN(C(=O)O)CCO1 453, O-H in CO (methanol) 438
ΔH = 909 - 891 = 18 kJ/mol